# Bond lengths and angles (computed, isolated molecules, atoms numbered as in the SMILES, hydrogens last)

## CN(C)CC(C)(C)CO

| bond | length (Å) |
| --- | --- |
| C1-N2 | 1.457 |
| N2-C3 | 1.457 |
| N2-C4 | 1.471 |
| C4-C5 | 1.536 |
| C5-C6 | 1.525 |
| C5-C7 | 1.527 |
| C5-C8 | 1.532 |
| C8-O9 | 1.412 |

| angle | value (degrees) |
| --- | --- |
| C1-N2-C3 | 109.2 |
| C1-N2-C4 | 110.8 |
| C3-N2-C4 | 111.7 |
| N2-C4-C5 | 115.5 |
| C4-C5-C6 | 113.0 |
| C4-C5-C7 | 106.9 |
| C4-C5-C8 | 109.6 |
| C6-C5-C7 | 109.3 |
| C6-C5-C8 | 109.9 |
| C7-C5-C8 | 108.0 |
| C5-C8-O9 | 113.7 |

## CN(C)CC(C)(C)Cc1ccccc1

| bond | length (Å) |
| --- | --- |
| C1-N2 | 1.456 |
| N2-C3 | 1.455 |
| N2-C4 | 1.461 |
| C4-C5 | 1.536 |
| C5-C6 | 1.529 |
| C5-C7 | 1.528 |
| C5-C8 | 1.544 |
| C8-C9 | 1.504 |
| C9:C10 | 1.396 |
| C10:C11 | 1.391 |
| C11:C12 | 1.391 |
| C12:C13 | 1.391 |
| C13:C14 | 1.391 |
| C14:C9 | 1.396 |

| angle | value (degrees) |
| --- | --- |
| C1-N2-C3 | 108.1 |
| C1-N2-C4 | 109.9 |
| C3-N2-C4 | 112.2 |
| N2-C4-C5 | 116.9 |
| C4-C5-C6 | 106.3 |
| C4-C5-C7 | 113.1 |
| C4-C5-C8 | 111.2 |
| C6-C5-C7 | 108.0 |
| C6-C5-C8 | 111.0 |
| C7-C5-C8 | 107.1 |
| C5-C8-C9 | 116.1 |
| C8-C9-C10 | 120.2 |
| C8-C9-C14 | 121.6 |
| C10-C9-C14 | 118.2 |

## CN(C)CC(C)(C)N

| bond | length (Å) |
| --- | --- |
| C1-N2 | 1.453 |
| N2-C3 | 1.451 |
| N2-C4 | 1.464 |
| C4-C5 | 1.529 |
| C5-C6 | 1.528 |
| C5-C7 | 1.520 |
| C5-N8 | 1.466 |

| angle | value (degrees) |
| --- | --- |
| C1-N2-C3 | 110.5 |
| C1-N2-C4 | 111.9 |
| C3-N2-C4 | 112.3 |
| N2-C4-C5 | 112.2 |
| C4-C5-C6 | 109.9 |
| C4-C5-C7 | 109.2 |
| C4-C5-N8 | 106.8 |
| C6-C5-C7 | 110.2 |
| C6-C5-N8 | 112.3 |
| C7-C5-N8 | 108.3 |